# Acidities of CSC(N)C1CN1, computed (gas phase, 298.15 K, from a machine-learned potential, ±1.8 kJ/mol)

ion formed: atom; deprotonation enthalpy (kJ/mol)
- CSC(N)C1C[N-]1: N; 1574.8